Bonds broken and formed, calculated (gas phase, 298.15 K, bond dissociation enthalpies in kcal/mol, ±0.5 kcal/mol):

CC(=O)C(CO)CO + [H][H] → O=CC(CO)CO + C
Broken: C-C in CC(=O)C(CO)CO 86.9, H-H in [H][H] 104.1
Formed: C-H in O=CC(CO)CO 90.8, C-H in C 104.7
ΔH = 191.0 - 195.5 = -4.5 kcal/mol